**Conformers of Sc1nnoc1CN[C@]12CCN[C@H]1CCO2, calculated (gas phase, atoms numbered as in the SMILES, hydrogens last, ±0.4 kJ/mol)**

| conformer | shape | energy above the lowest (kJ/mol) |
| --- | --- | --- |
| 1 | H17-S1-C2-N3 101°; O5-C6-C7-N8 -72°; C6-C7-N8-C9 -74°; C7-N8-C9-C10 -65° | 0.00 |
| 2 | H17-S1-C2-N3 114°; O5-C6-C7-N8 -67°; C6-C7-N8-C9 -80°; C7-N8-C9-C10 -78° | 0.33 |
| 3 | H17-S1-C2-N3 -137°; O5-C6-C7-N8 71°; C6-C7-N8-C9 57°; C7-N8-C9-C10 -72° | 3.02 |
| 4 | H17-S1-C2-N3 110°; O5-C6-C7-N8 -73°; C6-C7-N8-C9 -89°; C7-N8-C9-C10 -57° | 3.90 |
| 5 | H17-S1-C2-N3 162°; O5-C6-C7-N8 -137°; C6-C7-N8-C9 -177°; C7-N8-C9-C10 -177° | 7.47 |